## Electron affinities of radicals, computed (gas phase, 298.15 K, ±0.5 kcal/mol)

{"radical": "CC(C)(C)CN[CH]C(=O)O", "anion": "CC(C)(C)CN[CH-]C(=O)O", "electron_affinity_kcal_per_mol": 26.6}
{"radical": "CSN1C[C](C#N)CC1=O", "anion": "CSN1C[C-](C#N)CC1=O", "electron_affinity_kcal_per_mol": 42.6}
{"radical": "CS(=O)(=O)[CH]C=CC1CO1", "anion": "CS(=O)(=O)[CH-]C=CC1CO1", "electron_affinity_kcal_per_mol": 52.1}
{"radical": "[CH2]S(=O)(=O)CC=CC1CO1", "anion": "[CH2-]S(=O)(=O)CC=CC1CO1", "electron_affinity_kcal_per_mol": 54.8}
{"radical": "CSN1CC(C#N)[CH]C1=O", "anion": "CSN1CC(C#N)[CH-]C1=O", "electron_affinity_kcal_per_mol": 56.6}
{"radical": "[CH2]C(=O)Oc1ccc(C=O)[nH]1", "anion": "[CH2-]C(=O)Oc1ccc(C=O)[nH]1", "electron_affinity_kcal_per_mol": 62.8}
{"radical": "CC(=O)OC1=CC=C(C=O)[N]1", "anion": "CC(=O)Oc1ccc(C=O)[n-]1", "electron_affinity_kcal_per_mol": 68.6}
{"radical": "O=C(Nc1ccc([N]S(=O)(=O)c2ccccc2)cc1)c1nnsn1", "anion": "O=C(Nc1ccc([N-]S(=O)(=O)c2ccccc2)cc1)c1nnsn1", "electron_affinity_kcal_per_mol": 73.9}
{"radical": "O=C([N]c1ccc(NS(=O)(=O)c2ccccc2)cc1)c1nnsn1", "anion": "O=C([N-]c1ccc(NS(=O)(=O)c2ccccc2)cc1)c1nnsn1", "electron_affinity_kcal_per_mol": 79.4}